# Tautomeric equilibria (computed, gas phase, 298.15 K, ±0.5 kcal/mol)

| tautomer A | tautomer B | ΔH (A to B) (kcal/mol) | ΔG (A to B) (kcal/mol) | B at equilibrium (%) |
| --- | --- | --- | --- | --- |
| C=CC=CSC(C=C)=C(O)O | C=CC=CSC(C=C)C(=O)O | -13.0 | -13.3 | >99 |
| NN1CC(CO)C=C1O | NN1CC(CO)CC1=O | -22.8 | -24.0 | >99 |
| CS(=O)(=O)C(=CO)CB(O)O | CS(=O)(=O)C(C=O)CB(O)O | -1.1 | -1.7 | 95 |